## Computed proton affinities of OCCNC(=S)Nc1ccco1 (isolated molecules, 298.15 K, machine-learned potential, ±0.5 kcal/mol)

ion formed: atom | proton affinity (kcal/mol)
OCCNC(=[SH+])Nc1ccco1: S | 225.8